Conformers, computed (gas phase, atoms numbered as in the SMILES, hydrogens last, machine-learned potential, ±0.4 kJ/mol)

**O=C(O)C[C@@H]1O[C@@H]1Br**

conformer  shape                                                                                  ΔE (kJ/mol)
1          O1-C2-O3-H9 0°; O1-C2-C4-C5 5°; C2-C4-C5-O6 162°                                       0.00
2          O1-C2-O3-H9 -1°; O1-C2-C4-C5 -16°; C2-C4-C5-O6 -91°                                    1.46
3          O1-C2-O3-H9 0°; O1-C2-C4-C5 -170°; C2-C4-C5-O6 156°                                    5.22
4          O1-C2-O3-H9 -1°; O1-C2-C4-C5 139°; C2-C4-C5-O6 -78°                                    5.63
5          O1-C2-O3-H9 176°; O1-C2-C4-C5 -130°; C2-C4-C5-O6 -65°; hydrogen bond O3-H···O6 1.99 Å  13.21

**O=C(O)C[C@@H]1O[C@H]1Br**

conformer  shape                                                ΔE (kJ/mol)
1          O1-C2-O3-H9 0°; O1-C2-C4-C5 -17°; C2-C4-C5-O6 -85°   0.00
2          O1-C2-O3-H9 0°; O1-C2-C4-C5 -4°; C2-C4-C5-O6 166°    0.33
3          O1-C2-O3-H9 -1°; O1-C2-C4-C5 140°; C2-C4-C5-O6 -75°  2.19
4          O1-C2-O3-H9 -1°; O1-C2-C4-C5 112°; C2-C4-C5-O6 158°  2.87
5          O1-C2-O3-H9 1°; O1-C2-C4-C5 -115°; C2-C4-C5-O6 29°   5.18

**O=C(O)C[C@@H]1O[C@@H]1[C@@H]1CO1**

conformer  shape                                                                  ΔE (kJ/mol)
1          O1-C2-O3-H11 -1°; O1-C2-C4-C5 -13°; C2-C4-C5-O6 142°; O6-C7-C8-C9 34°  0.00
2          O1-C2-O3-H11 0°; O1-C2-C4-C5 -13°; C2-C4-C5-O6 -91°; O6-C7-C8-C9 31°   4.18
3          O1-C2-O3-H11 1°; O1-C2-C4-C5 139°; C2-C4-C5-O6 157°; O6-C7-C8-C9 34°   5.29
4          O1-C2-O3-H11 0°; O1-C2-C4-C5 -6°; C2-C4-C5-O6 151°; O6-C7-C8-C9 177°   5.51

**O=C(O)C[C@@H]1O[C@@H]1[C@H]1CO1**

conformer  shape                                                                  ΔE (kJ/mol)
1          O1-C2-O3-H11 -1°; O1-C2-C4-C5 3°; C2-C4-C5-O6 149°; O6-C7-C8-C9 -149°  0.00
2          O1-C2-O3-H11 -1°; O1-C2-C4-C5 -14°; C2-C4-C5-O6 153°; O6-C7-C8-C9 4°   4.74
3          O1-C2-O3-H11 0°; O1-C2-C4-C5 -17°; C2-C4-C5-O6 -90°; O6-C7-C8-C9 117°  5.38